Conformers, calculated (isolated molecules, atoms numbered as in the SMILES, hydrogens last, from a machine-learned potential, ±0.004 eV)

Cc1ccc(B(O)O)cc1:

{"conformer": "1", "shape": "C4-C5-B6-O7 -1°; C5-B6-O7-H16 0°; C5-B6-O8-H17 -180°", "delta_e_ev": 0.000}
{"conformer": "2", "shape": "C4-C5-B6-O7 -1°; C5-B6-O7-H16 180°; C5-B6-O8-H17 180°", "delta_e_ev": 0.092}
{"conformer": "3", "shape": "C4-C5-B6-O7 1°; C5-B6-O7-H16 0°; C5-B6-O8-H17 0°", "delta_e_ev": 0.125}

19
Cc1ccc(B(O)O)cc1 conformer 1, 0.000 eV
C 0.61 0.69 -3.06
C 0.31 0.35 -1.63
C 0.34 1.34 -0.64
C 0.08 1.02 0.69
C -0.22 -0.29 1.08
B -0.52 -0.67 2.56
O -0.50 0.21 3.61
O -0.84 -1.97 2.85
C -0.25 -1.27 0.08
C 0.01 -0.95 -1.25
H 0.17 -0.03 -3.74
H 0.23 1.68 -3.32
H 1.69 0.70 -3.23
H 0.56 2.36 -0.91
H 0.11 1.82 1.42
H -0.27 1.10 3.35
H -1.01 -2.09 3.78
H -0.49 -2.29 0.36
H -0.03 -1.73 -2.00

19
Cc1ccc(B(O)O)cc1 conformer 2, 0.092 eV
C 2.69 -1.77 0.47
C 1.45 -0.95 0.24
C 1.50 0.44 0.28
C 0.35 1.20 0.09
C -0.89 0.58 -0.15
B -2.17 1.43 -0.37
O -2.07 2.79 -0.30
O -3.35 0.77 -0.63
C -0.92 -0.82 -0.20
C 0.23 -1.57 -0.01
H 2.63 -2.73 -0.04
H 3.58 -1.25 0.12
H 2.83 -1.97 1.54
H 2.44 0.94 0.46
H 0.40 2.28 0.13
H -2.89 3.27 -0.45
H -4.11 1.33 -0.75
H -1.87 -1.31 -0.39
H 0.18 -2.65 -0.05

19
Cc1ccc(B(O)O)cc1 conformer 3, 0.125 eV
C -2.90 0.43 -1.07
C -1.50 0.23 -0.57
C -0.87 -1.00 -0.71
C 0.42 -1.19 -0.22
C 1.13 -0.17 0.42
B 2.59 -0.39 0.97
O 3.25 -1.57 0.84
O 3.29 0.58 1.61
C 0.47 1.06 0.55
C -0.81 1.26 0.06
H -3.09 1.48 -1.31
H -3.09 -0.16 -1.97
H -3.63 0.13 -0.32
H -1.38 -1.81 -1.20
H 0.87 -2.17 -0.35
H 2.75 -2.24 0.38
H 2.81 1.40 1.70
H 0.97 1.90 1.03
H -1.28 2.23 0.17

FCc1ccc(C2CCC2)cc1:

{"conformer": "1", "shape": "F1-C2-C3-C4 0°; C5-C6-C7-C8 -127°", "delta_e_ev": 0.000}
{"conformer": "2", "shape": "F1-C2-C3-C4 1°; C5-C6-C7-C8 165°", "delta_e_ev": 0.069}

N#CCc1ccc(-c2ccc(F)cc2)cc1:

{"conformer": "1", "shape": "C2-C3-C4-C5 -100°; C6-C7-C8-C9 -39°", "delta_e_ev": 0.000}
{"conformer": "2", "shape": "C2-C3-C4-C5 95°; C6-C7-C8-C9 141°", "delta_e_ev": 0.001}

NC(=O)c1ccc(OP(=O)(O)O)cc1:

{"conformer": "1", "shape": "H15-N1-C2-O3 -9°; N1-C2-C4-C5 -162°; C6-C7-O8-P9 -134°; C7-O8-P9-O10 -61°; O8-P9-O11-H19 -149°", "delta_e_ev": 0.000}
{"conformer": "2", "shape": "H15-N1-C2-O3 158°; N1-C2-C4-C5 -20°; C6-C7-O8-P9 -129°; C7-O8-P9-O10 -61°; O8-P9-O11-H19 111°", "delta_e_ev": 0.006}
{"conformer": "3", "shape": "H15-N1-C2-O3 -159°; N1-C2-C4-C5 -162°; C6-C7-O8-P9 -129°; C7-O8-P9-O10 -59°; O8-P9-O11-H19 -51°", "delta_e_ev": 0.033}
{"conformer": "4", "shape": "H15-N1-C2-O3 9°; N1-C2-C4-C5 -19°; C6-C7-O8-P9 -1°; C7-O8-P9-O10 -180°; O8-P9-O11-H19 111°", "delta_e_ev": 0.087}

NC(=O)c1ccc(Oc2ccccc2)cc1:

{"conformer": "1", "shape": "H17-N1-C2-O3 -10°; N1-C2-C4-C5 18°; C6-C7-O8-C9 152°; C7-O8-C9-C10 135°", "delta_e_ev": 0.000}
{"conformer": "2", "shape": "H17-N1-C2-O3 -158°; N1-C2-C4-C5 18°; C6-C7-O8-C9 -162°; C7-O8-C9-C10 60°", "delta_e_ev": 0.002}
{"conformer": "3", "shape": "H17-N1-C2-O3 10°; N1-C2-C4-C5 -17°; C6-C7-O8-C9 25°; C7-O8-C9-C10 -128°", "delta_e_ev": 0.003}

NCc1ccc(-c2ccccc2)cc1:

{"conformer": "1", "shape": "H15-N1-C2-C3 57°; N1-C2-C3-C4 93°; C5-C6-C7-C8 -142°", "delta_e_ev": 0.000}
{"conformer": "2", "shape": "H15-N1-C2-C3 -179°; N1-C2-C3-C4 49°; C5-C6-C7-C8 -37°", "delta_e_ev": 0.000}